**Calculated conformers (isolated molecules, atoms numbered as in the SMILES, hydrogens last, machine-learned potential, ±0.4 kJ/mol)**

Br[C@@H]1CCC[C@H]2CCCC[C@H]2CC1:

| conformer | shape | ΔE (kJ/mol) |
| --- | --- | --- |
| 1 | C5 on C6 axial; C12 on C11 equatorial | 0.00 |
| 2 | differs in other angles | 19.34 |
| 3 | differs in other angles | 25.26 |
| 4 | differs in other angles | 27.95 |
| 5 | differs in other angles | 29.82 |

C=CC[C@@](O)(C#N)c1ccc(C(F)(F)F)cc1:

| conformer | shape | ΔE (kJ/mol) |
| --- | --- | --- |
| 1 | C1-C2-C3-C4 105°; C2-C3-C4-O5 -58°; C3-C4-O5-H23 43°; C3-C4-C8-C9 -81°; C10-C11-C12-F13 95° | 0.00 |
| 2 | C1-C2-C3-C4 -114°; C2-C3-C4-O5 -175°; C3-C4-O5-H23 -177°; C3-C4-C8-C9 76°; C10-C11-C12-F13 151° | 4.19 |
| 3 | C1-C2-C3-C4 110°; C2-C3-C4-O5 179°; C3-C4-O5-H23 -180°; C3-C4-C8-C9 75°; C10-C11-C12-F13 152° | 4.65 |
| 4 | C1-C2-C3-C4 -115°; C2-C3-C4-O5 -59°; C3-C4-O5-H23 179°; C3-C4-C8-C9 84°; C10-C11-C12-F13 90° | 6.10 |

C=CC1CCN(O)CC1:

| conformer | shape | ΔE (kJ/mol) |
| --- | --- | --- |
| 1 | C1-C2-C3-C4 -119°; C5-N6-O7-H18 -121°; C2 on C3 equatorial; O7 on N6 equatorial | 0.00 |
| 2 | C1-C2-C3-C4 123°; C5-N6-O7-H18 -122°; C2 on C3 equatorial; O7 on N6 equatorial | 1.70 |
| 3 | C1-C2-C3-C4 119°; C5-N6-O7-H18 -120°; C2 on C3 equatorial; O7 on N6 axial | 5.60 |
| 4 | C1-C2-C3-C4 4°; C5-N6-O7-H18 122°; C2 on C3 equatorial; O7 on N6 axial | 7.43 |
| 5 | C1-C2-C3-C4 133°; C5-N6-O7-H18 122°; C2 on C3 axial; O7 on N6 equatorial | 8.05 |

COc1ccc([SiH2]Cc2ccccc2)cc1:

| conformer | shape | ΔE (kJ/mol) |
| --- | --- | --- |
| 1 | C1-O2-C3-C4 -179°; C5-C6-Si7-C8 98°; C6-Si7-C8-C9 58°; Si7-C8-C9-C10 85° | 0.00 |
| 2 | C1-O2-C3-C4 0°; C5-C6-Si7-C8 106°; C6-Si7-C8-C9 55°; Si7-C8-C9-C10 79° | 0.01 |
| 3 | C1-O2-C3-C4 0°; C5-C6-Si7-C8 105°; C6-Si7-C8-C9 57°; Si7-C8-C9-C10 -95° | 0.03 |
| 4 | C1-O2-C3-C4 -1°; C5-C6-Si7-C8 102°; C6-Si7-C8-C9 56°; Si7-C8-C9-C10 83° | 0.05 |

NNCC(=O)Nc1ccc(NS(=O)(=O)c2ccno2)nc1:

| conformer | shape | ΔE (kJ/mol) |
| --- | --- | --- |
| 1 | H22-N1-N2-C3 34°; N1-N2-C3-C4 81°; N2-C3-C4-O5 -159°; C3-C4-N6-C7 179°; C4-N6-C7-C8 -1° | 0.00 |
| 2 | H22-N1-N2-C3 162°; N1-N2-C3-C4 -79°; N2-C3-C4-O5 163°; C3-C4-N6-C7 179°; C4-N6-C7-C8 3° | 0.64 |
| 3 | H22-N1-N2-C3 -166°; N1-N2-C3-C4 77°; N2-C3-C4-O5 146°; C3-C4-N6-C7 179°; C4-N6-C7-C8 2° | 3.59 |
| 4 | H22-N1-N2-C3 156°; N1-N2-C3-C4 62°; N2-C3-C4-O5 21°; C3-C4-N6-C7 -176°; C4-N6-C7-C8 -179° | 6.70 |
| 5 | H22-N1-N2-C3 83°; N1-N2-C3-C4 164°; N2-C3-C4-O5 157°; C3-C4-N6-C7 -178°; C4-N6-C7-C8 -1° | 8.43 |

CCc1cc(C(C)=O)ccc1SC:

| conformer | shape | ΔE (kJ/mol) |
| --- | --- | --- |
| 1 | C1-C2-C3-C4 -94°; C4-C5-C6-C7 1°; C10-C11-S12-C13 -2° | 0.00 |
| 2 | C1-C2-C3-C4 94°; C4-C5-C6-C7 -180°; C10-C11-S12-C13 92° | 8.27 |
| 3 | C1-C2-C3-C4 95°; C4-C5-C6-C7 0°; C10-C11-S12-C13 81° | 8.82 |
| 4 | C1-C2-C3-C4 -70°; C4-C5-C6-C7 -2°; C10-C11-S12-C13 112° | 11.56 |
| 5 | C1-C2-C3-C4 0°; C4-C5-C6-C7 178°; C10-C11-S12-C13 95° | 11.90 |